Bond strengths of OB(O)c1nccnn1 (calculated, isolated molecules, 298.15 K, ±0.02 eV):

bond,radicals formed,bond dissociation enthalpy (eV)
B-O,[OH] + O[B]c1nccnn1,6.298
C-B,O[B]O + [c]1nccnn1,4.689
O-H,[O]B(O)c1nccnn1 + [H],4.768
C-H,OB(O)c1n[c]cnn1 + [H],4.202
C-H,OB(O)c1nc[c]nn1 + [H],4.694